## Computed electron affinities of radicals (gas phase, 298.15 K, ±3 kJ/mol)

radical,anion,electron affinity (kJ/mol)
CN(c1cocn1)C1C[N]CC2OCCC21,CN(c1cocn1)C1C[N-]CC2OCCC21,120